Reaction energies (calculated, gas phase, 298.15 K, from a machine-learned potential, ±4 kJ/mol):

reaction: ΔH (kJ/mol)
CSCC=Cc1cccc(OC(C)=O)c1 + O = CC(=O)O + CSCC=Cc1cccc(O)c1: -9